Conformers, calculated (gas phase, atoms numbered as in the SMILES, hydrogens last, ±0.1 kcal/mol)

O=C(CCl)/N=C/c1cccs1

conformer: shape | ΔE (kcal/mol)
1: O1-C2-C3-Cl4 123°; O1-C2-N5-C6 -41°; N5-C6-C7-C8 -180° | 0.00
2: O1-C2-C3-Cl4 -125°; O1-C2-N5-C6 46°; N5-C6-C7-C8 1° | 1.46
3: O1-C2-C3-Cl4 -129°; O1-C2-N5-C6 43°; N5-C6-C7-C8 -2° | 1.46
4: O1-C2-C3-Cl4 -5°; O1-C2-N5-C6 29°; N5-C6-C7-C8 0° | 1.62

O=C(CCl)/N=C\c1cccs1

1: O1-C2-C3-Cl4 138°; O1-C2-N5-C6 -79°; N5-C6-C7-C8 -170° | 0.00
2: O1-C2-C3-Cl4 138°; O1-C2-N5-C6 -84°; N5-C6-C7-C8 12° | 0.49
3: O1-C2-C3-Cl4 -10°; O1-C2-N5-C6 94°; N5-C6-C7-C8 -11° | 0.94

FC(F)[C@H]1CC[C@H]1C1CCC1

1: F1-C2-C4-C5 70°; C6-C7-C8-C9 -177° | 0.00
2: F1-C2-C4-C5 74°; C6-C7-C8-C9 -77° | 0.26
3: F1-C2-C4-C5 69°; C6-C7-C8-C9 -64° | 0.29
4: F1-C2-C4-C5 -174°; C6-C7-C8-C9 36° | 0.37
5: F1-C2-C4-C5 -169°; C6-C7-C8-C9 -175° | 1.04